## Conformers, calculated (isolated molecules, atoms numbered as in the SMILES, hydrogens last, ±0.1 kcal/mol)

### CC(=O)Nc1ccccc1S(=O)(=O)Nc1cnnc(N)c1

conformer: shape | energy above the lowest (kcal/mol)
- 1: C1-C2-N4-C5 173°; C2-N4-C5-C6 -16°; C9-C10-S11-O12 -145°; C10-S11-N14-C15 -56°; S11-N14-C15-C16 133°; hydrogen bond N4-H···O12 1.95 Å | 0.00
- 2: C1-C2-N4-C5 -175°; C2-N4-C5-C6 19°; C9-C10-S11-O12 10°; C10-S11-N14-C15 56°; S11-N14-C15-C16 -132°; hydrogen bond N4-H···O13 1.95 Å | 0.00
- 3: C1-C2-N4-C5 -6°; C2-N4-C5-C6 54°; C9-C10-S11-O12 23°; C10-S11-N14-C15 -58°; S11-N14-C15-C16 130°; hydrogen bond N4-H···O13 2.01 Å; hydrogen bond N20-H···O3 2.19 Å | 0.17
- 4: C1-C2-N4-C5 169°; C2-N4-C5-C6 119°; C9-C10-S11-O12 157°; C10-S11-N14-C15 58°; S11-N14-C15-C16 59°; hydrogen bond N14-H···O3 1.91 Å | 0.28
- 5: C1-C2-N4-C5 -177°; C2-N4-C5-C6 44°; C9-C10-S11-O12 6°; C10-S11-N14-C15 49°; S11-N14-C15-C16 71°; hydrogen bond N4-H···O13 2.09 Å | 0.32

### CC(=O)Nc1ccccc1Sc1cccnc1

- 1: C1-C2-N4-C5 -180°; C2-N4-C5-C6 -15°; C9-C10-S11-C12 111°; C10-S11-C12-C13 -15° | 0.00
- 2: C1-C2-N4-C5 -175°; C2-N4-C5-C6 -19°; C9-C10-S11-C12 113°; C10-S11-C12-C13 -21° | 0.02
- 3: C1-C2-N4-C5 -176°; C2-N4-C5-C6 -18°; C9-C10-S11-C12 111°; C10-S11-C12-C13 -12° | 0.06
- 4: C1-C2-N4-C5 -175°; C2-N4-C5-C6 -10°; C9-C10-S11-C12 112°; C10-S11-C12-C13 167° | 0.72
- 5: C1-C2-N4-C5 -180°; C2-N4-C5-C6 -9°; C9-C10-S11-C12 107°; C10-S11-C12-C13 176° | 0.75

### CC(=O)Nc1cccnc1NN

- 1: C1-C2-N4-C5 177°; C2-N4-C5-C6 -15°; N9-C10-N11-N12 -132°; C10-N11-N12-H21 79° | 0.00
- 2: C1-C2-N4-C5 178°; C2-N4-C5-C6 -17°; N9-C10-N11-N12 4°; C10-N11-N12-H21 18° | 0.02
- 3: C1-C2-N4-C5 178°; C2-N4-C5-C6 -130°; N9-C10-N11-N12 7°; C10-N11-N12-H21 -87°; hydrogen bond N11-H···O3 1.93 Å | 0.15
- 4: C1-C2-N4-C5 -175°; C2-N4-C5-C6 129°; N9-C10-N11-N12 -7°; C10-N11-N12-H21 87°; hydrogen bond N11-H···O3 1.94 Å | 0.35
- 5: C1-C2-N4-C5 8°; C2-N4-C5-C6 51°; N9-C10-N11-N12 -13°; C10-N11-N12-H21 91° | 2.01

### CC(=O)Nc1ccn(/C=N\O)n1

- 1: C1-C2-N4-C5 -178°; C2-N4-C5-C6 -1°; C7-N8-C9-N10 0°; C9-N10-O11-H20 180° | 0.00
- 2: C1-C2-N4-C5 -179°; C2-N4-C5-C6 0°; C7-N8-C9-N10 -180°; C9-N10-O11-H20 0°; hydrogen bond O11-H···N12 1.80 Å | 2.01
- 3: C1-C2-N4-C5 -1°; C2-N4-C5-C6 -179°; C7-N8-C9-N10 0°; C9-N10-O11-H20 -180° | 3.03
- 4: C1-C2-N4-C5 0°; C2-N4-C5-C6 0°; C7-N8-C9-N10 1°; C9-N10-O11-H20 180° | 3.38
- 5: C1-C2-N4-C5 1°; C2-N4-C5-C6 180°; C7-N8-C9-N10 180°; C9-N10-O11-H20 0°; hydrogen bond O11-H···N12 1.78 Å | 5.41

### CC(=O)Nc1ccnc(C#N)c1P(C)C

- 1: C1-C2-N4-C5 -177°; C2-N4-C5-C6 0°; C9-C12-P13-C14 -53° | 0.00
- 2: C1-C2-N4-C5 -180°; C2-N4-C5-C6 -2°; C9-C12-P13-C14 54° | 0.03
- 3: C1-C2-N4-C5 0°; C2-N4-C5-C6 27°; C9-C12-P13-C14 -57° | 5.66

### CC(=O)Nc1ccnc(F)c1C(=O)C1CCCCC1

- 1: C1-C2-N4-C5 -179°; C2-N4-C5-C6 -10°; C9-C11-C12-O13 -153°; C11-C12-C14-C15 51°; C12 on C14 axial; hydrogen bond N4-H···O13 1.81 Å | 0.00
- 2: C1-C2-N4-C5 180°; C2-N4-C5-C6 6°; C9-C11-C12-O13 158°; C11-C12-C14-C15 103°; C12 on C14 axial; hydrogen bond N4-H···O13 1.78 Å | 1.52
- 3: C1-C2-N4-C5 179°; C2-N4-C5-C6 10°; C9-C11-C12-O13 157°; C11-C12-C14-C15 -57°; hydrogen bond N4-H···O13 1.79 Å | 4.81
- 4: C1-C2-N4-C5 179°; C2-N4-C5-C6 7°; C9-C11-C12-O13 158°; C11-C12-C14-C15 108°; hydrogen bond N4-H···O13 1.79 Å | 5.03
- 5: C1-C2-N4-C5 178°; C2-N4-C5-C6 7°; C9-C11-C12-O13 166°; C11-C12-C14-C15 -60°; hydrogen bond N4-H···O13 1.75 Å | 5.04